# Bond dissociation enthalpies (calculated, gas phase, 298.15 K, some bonds left out, ±2 kJ/mol)

## ON=Cn1nnnc1O

bond: radicals formed | bond dissociation enthalpy (kJ/mol)
- N-O: hydroxyl radical, [OH] + [N]=Cn1nnnc1O | 275
- O-H: [O]N=Cn1nnnc1O + hydrogen atom, [H] | 374
- O-H: [O]c1nnnn1C=NO + hydrogen atom, [H] | 388
- C-N: [CH]=NO + OC1=NN=N[N]1 | 397
- C-O: ON=Cn1[c]nnn1 + hydroxyl radical, [OH] | 508

## CS(=O)CC(=C=O)C1CCC1

- C-S: C[S]=O + [CH2]C(=C=O)C1CCC1 | 182
- C-S: methyl radical, [CH3] + O=C=C(C[S]=O)C1CCC1 | 231
- C-H: CS(=O)[CH]C(=C=O)C1CCC1 + hydrogen atom, [H] | 375
- C-H: CS(=O)CC(=C=O)[C]1CCC1 + hydrogen atom, [H] | 375
- C-C: [CH2]S(C)=O + O=C=[C]C1CCC1 | 375
- C-C: CS(=O)C[C]=C=O + [CH]1CCC1 | 383
- C-H: CS(=O)CC(=C=O)C1C[CH]C1 + hydrogen atom, [H] | 420
- C-H: CS(=O)CC(=C=O)C1[CH]CC1 + hydrogen atom, [H] | 422
- C-H: [CH2]S(=O)CC(=C=O)C1CCC1 + hydrogen atom, [H] | 424

## O=C(Cc1ccc(Cl)cc1)OO

- O-O: [O]C(=O)Cc1ccc(Cl)cc1 + hydroxyl radical, [OH] | 192
- C-O: O=[C]Cc1ccc(Cl)cc1 + [O]O | 344
- C-H: O=C([CH]c1ccc(Cl)cc1)OO + hydrogen atom, [H] | 350
- C-Cl: O=C(Cc1cc[c]cc1)OO + chlorine atom, [Cl] | 406
- O-H: [O]OC(=O)Cc1ccc(Cl)cc1 + hydrogen atom, [H] | 406
- C-C: [CH2]C(=O)OO + Clc1cc[c]cc1 | 414
- C-H: O=C(Cc1[c]cc(Cl)cc1)OO + hydrogen atom, [H] | 476
- C-H: O=C(Cc1c[c]c(Cl)cc1)OO + hydrogen atom, [H] | 480

## CC(=O)Nc1cc(F)cc(C=O)c1

- C-N: acetyl radical, C[C]=O + [NH]c1cc(F)cc(C=O)c1 | 354
- C-C: methyl radical, [CH3] + O=[C]Nc1cc(F)cc(C=O)c1 | 372
- C-H: CC(=O)Nc1cc(F)cc([C]=O)c1 + hydrogen atom, [H] | 383
- C-H: [CH2]C(=O)Nc1cc(F)cc(C=O)c1 + hydrogen atom, [H] | 410
- N-H: CC(=O)[N]c1cc(F)cc(C=O)c1 + hydrogen atom, [H] | 412
- C-C: CC(=O)Nc1c[c]cc(F)c1 + formyl radical, [CH]=O | 416
- C-N: CC([NH])=O + O=Cc1c[c]cc(F)c1 | 463
- C-H: CC(=O)Nc1[c]c(C=O)cc(F)c1 + hydrogen atom, [H] | 481
- C-H: CC(=O)Nc1[c]c(F)cc(C=O)c1 + hydrogen atom, [H] | 483
- C-H: CC(=O)Nc1cc(F)[c]c(C=O)c1 + hydrogen atom, [H] | 489
- C-F: CC(=O)Nc1c[c]cc(C=O)c1 + fluorine atom, [F] | 528

## O=C1CC1Oc1ccccc1

- C-H: O=C1C[C]1Oc1ccccc1 + hydrogen atom, [H] | 379
- C-H: O=C1CC1Oc1c[c]ccc1 + hydrogen atom, [H] | 471
- C-H: O=C1CC1Oc1[c]cccc1 + hydrogen atom, [H] | 473
- C-H: O=C1CC1Oc1cc[c]cc1 + hydrogen atom, [H] | 474

## C=CC=CC(=O)CN

- C-H: C=CC=CC(=O)[CH]N + hydrogen atom, [H] | 312
- C-C: C=CC=C[C]=O + [CH2]N | 322
- C-N: [CH2]C(=O)C=CC=C + amino radical, [NH2] | 336
- C-C: [CH]=CC=C + NC[C]=O | 407
- C-H: C=[C]C=CC(=O)CN + hydrogen atom, [H] | 408
- N-H: C=CC=CC(=O)C[NH] + hydrogen atom, [H] | 419
- C-H: C=C[C]=CC(=O)CN + hydrogen atom, [H] | 424
- C-H: C=CC=[C]C(=O)CN + hydrogen atom, [H] | 464
- C-H: [CH]=CC=CC(=O)CN + hydrogen atom, [H] | 469
- C-C: vinyl radical, [CH]=C + [CH]=CC(=O)CN | 486

## C=CC1CCC(=O)C(C)C1

- C-C: C=CC1C[CH]C(=O)CC1 + methyl radical, [CH3] | 341
- C-H: C=C[C]1CCC(=O)C(C)C1 + hydrogen atom, [H] | 351
- C-H: C=CC1CCC(=O)[C](C)C1 + hydrogen atom, [H] | 367
- C-H: C=CC1C[CH]C(=O)C(C)C1 + hydrogen atom, [H] | 384
- C-H: C=CC1[CH]CC(=O)C(C)C1 + hydrogen atom, [H] | 415
- C-H: C=CC1[CH]C(C)C(=O)CC1 + hydrogen atom, [H] | 415
- C-C: vinyl radical, [CH]=C + CC1C[CH]CCC1=O | 418
- C-H: [CH2]C1CC(C=C)CCC1=O + hydrogen atom, [H] | 432
- C-H: C=[C]C1CCC(=O)C(C)C1 + hydrogen atom, [H] | 453
- C-H: [CH]=CC1CCC(=O)C(C)C1 + hydrogen atom, [H] | 465

## CS(=O)(=O)C1C=CC=CC1=O

- C-S: C[S](=O)=O + O=C1[CH]C=CC=C1 | 165
- C-H: CS(=O)(=O)[C]1C=CC=CC1=O + hydrogen atom, [H] | 300
- C-S: methyl radical, [CH3] + O=C1C=CC=CC1[S](=O)=O | 302
- C-H: [CH2]S(=O)(=O)C1C=CC=CC1=O + hydrogen atom, [H] | 439
- C-H: CS(=O)(=O)C1C=C[C]=CC1=O + hydrogen atom, [H] | 464
- C-H: CS(=O)(=O)C1[C]=CC=CC1=O + hydrogen atom, [H] | 472
- C-H: CS(=O)(=O)C1C=[C]C=CC1=O + hydrogen atom, [H] | 473
- C-H: CS(=O)(=O)C1C=CC=[C]C1=O + hydrogen atom, [H] | 480